Calculated reaction thermochemistry (gas phase, 298.15 K, ±3 kJ/mol):

{"reaction": "CNc1ncncn1 + ClCl = ClCNc1ncncn1 + Cl", "delta_h_kj_per_mol": -124}
{"reaction": "CNc1ncncn1 + ClCl = CNc1ncnc(Cl)n1 + Cl", "delta_h_kj_per_mol": -129}